Computed vibrations (isolated molecules, harmonic)

COc1ccc(NC(N)=O)cc1, C8H10N2O2:

Vibrational wavenumbers, cm⁻¹: 40, 56, 72, 116, 187, 249, 269, 330, 373, 393, 426, 437, 459, 495, 521, 532, 575, 608, 648, 727, 766, 795, 825, 842, 882, 954, 974, 984, 1030, 1082, 1122, 1130, 1183, 1191, 1213, 1257, 1285, 1332, 1343, 1424, 1429, 1480, 1486, 1507, 1518, 1559, 1627, 1632, 1668, 1779, 3022, 3091, 3161, 3185, 3200, 3209, 3223, 3585, 3639, 3711
Zero-point energy: 111.3 kcal/mol
Entropy at 298.15 K (vibrations below 60 cm^-1 counted as 60): 439.2 J/(mol K)
Rotational constants (GHz): 2.965, 0.430, 0.393

C(=C\c1nc(OCc2cscn2)ns1)/c1ccccn1, C13H10N4OS2:

Vibrational wavenumbers, cm⁻¹: 22, 27, 30, 41, 58, 81, 101, 133, 155, 177, 231, 242, 263, 278, 326, 331, 409, 452, 489, 508, 525, 585, 602, 615, 631, 642, 643, 686, 749, 751, 753, 756, 784, 809, 831, 865, 876, 884, 893, 912, 919, 974, 985, 1000, 1010, 1013, 1037, 1040, 1068, 1107, 1119, 1152, 1165, 1166, 1219, 1246, 1254, 1273, 1321, 1328, 1333, 1348, 1372, 1419, 1460, 1467, 1499, 1509, 1517, 1548, 1580, 1614, 1633, 1682, 3056, 3100, 3173, 3180, 3190, 3193, 3203, 3215, 3233, 3274
Zero-point energy: 134.9 kcal/mol
Entropy at 298.15 K (vibrations below 60 cm^-1 counted as 60): 567.5 J/(mol K)
Rotational constants (GHz): 0.692, 0.087, 0.078

O=C1C=C(C(F)(F)F)C(=O)O1, C5HF3O3:

Vibrational wavenumbers, cm⁻¹: 45, 113, 138, 167, 239, 302, 348, 437, 457, 540, 588, 631, 685, 720, 725, 796, 799, 921, 924, 971, 1098, 1212, 1223, 1262, 1284, 1384, 1712, 1844, 1907, 3265
Zero-point energy: 38.2 kcal/mol
Entropy at 298.15 K (vibrations below 60 cm^-1 counted as 60): 391.7 J/(mol K)
Rotational constants (GHz): 2.077, 0.824, 0.658

COC(=O)c1cc(OC)ccc1/C=N/O, C10H11NO4:

Vibrational wavenumbers, cm⁻¹: 25, 44, 66, 107, 120, 134, 138, 168, 198, 218, 254, 276, 307, 330, 372, 392, 412, 418, 464, 494, 514, 578, 641, 685, 725, 796, 803, 855, 865, 890, 931, 968, 994, 999, 1014, 1081, 1104, 1159, 1183, 1186, 1216, 1223, 1235, 1273, 1284, 1303, 1310, 1368, 1439, 1450, 1478, 1483, 1496, 1507, 1509, 1517, 1545, 1612, 1655, 1670, 1774, 3025, 3065, 3095, 3148, 3162, 3178, 3196, 3202, 3219, 3248, 3842
Zero-point energy: 126.7 kcal/mol
Entropy at 298.15 K (vibrations below 60 cm^-1 counted as 60): 509.8 J/(mol K)
Rotational constants (GHz): 0.686, 0.448, 0.274

CP(C)[C@H]1C[C@]2(P(C)C)COC[C@H](/N=C\c3ccccc3Br)[C@@H]12, C18H26BrNOP2:

Vibrational wavenumbers, cm⁻¹: 16, 23, 37, 52, 63, 70, 83, 103, 119, 142, 151, 183, 188, 196, 203, 208, 214, 229, 237, 251, 259, 271, 282, 283, 286, 300, 327, 332, 378, 382, 412, 446, 474, 485, 513, 530, 562, 605, 632, 660, 668, 689, 692, 705, 721, 724, 746, 763, 767, 816, 824, 831, 863, 868, 873, 882, 894, 897, 904, 919, 924, 941, 959, 965, 969, 973, 1002, 1019, 1029, 1047, 1049, 1066, 1078, 1113, 1123, 1142, 1158, 1162, 1176, 1205, 1222, 1229, 1240, 1257, 1264, 1286, 1296, 1305, 1307, 1314, 1317, 1321, 1326, 1330, 1368, 1376, 1390, 1403, 1445, 1465, 1466, 1466, 1469, 1470, 1474, 1478, 1480, 1481, 1490, 1502, 1502, 1510, 1610, 1636, 1676, 3016, 3018, 3021, 3023, 3026, 3027, 3038, 3042, 3043, 3059, 3078, 3102, 3105, 3106, 3108, 3110, 3110, 3110, 3120, 3123, 3125, 3125, 3180, 3193, 3205, 3215
Zero-point energy: 254.4 kcal/mol
Entropy at 298.15 K (vibrations below 60 cm^-1 counted as 60): 696.2 J/(mol K)
Rotational constants (GHz): 0.274, 0.139, 0.119